**Deprotonation enthalpies, calculated (isolated molecules, 298.15 K, machine-learned potential, ±2 kJ/mol)**

**C#Cc1cccc(N(C)C)c1**

ion formed: atom, deprotonation enthalpy (kJ/mol)
[C-]#Cc1cccc(N(C)C)c1: C, 1558

**COC(=O)C#CCB(O)O**

COC(=O)C#CCB([O-])O: O, 1462

**OB(O)C(c1ccccc1)C(F)F**

[O-]B(O)C(c1ccccc1)C(F)F: O, 1444

**COCN(C)C=CN**

COCN(C)C=C[NH-]: N, 1558

**CC(=O)C1CC(S(C)(=O)=O)CCC1=O**

CC(=O)[C-]1CC(S(C)(=O)=O)CCC1=O: C, 1387
[CH2-]C(=O)C1CC(S(C)(=O)=O)CCC1=O: C, 1451
CC(=O)C1CC(S(C)(=O)=O)C[CH-]C1=O: C, 1452
CC(=O)C1C[C-](S(C)(=O)=O)CCC1=O: C, 1497
[CH2-]S(=O)(=O)C1CCC(=O)C(C(C)=O)C1: C, 1498